Distorted molecules, calculated positions (Å) and forces (meV/Å, ±9). Atoms in the order of the SMILES, hydrogens last

# CO[C@H](CC(=O)O)c1ccccc1

Energy above the relaxed shape: 1715 meV

atom	x (Å)	y (Å)	z (Å)	Fx (meV/Å)	Fy (meV/Å)	Fz (meV/Å)
C1	-1.717	-0.440	-1.916	-1566	-2911	2986
O2	-0.912	0.524	-1.455	2041	2903	750
C3	-0.659	0.515	-0.035	1775	-832	-2097
C4	0.029	1.901	0.284	-7986	-2200	769
C5	-1.173	2.947	0.078	6951	-735	59
O6	-2.297	2.817	0.291	-4000	-347	421
O7	-0.518	4.092	-0.215	-2230	1616	-477
C8	0.303	-0.676	0.215	-1916	2104	2633
C9	0.073	-1.361	1.434	1607	-453	-1416
C10	0.992	-2.343	1.787	1253	78	-209
C11	2.174	-2.586	1.058	-2720	2930	-2931
C12	2.317	-1.872	-0.172	-792	570	1648
C13	1.447	-0.817	-0.517	340	-1655	-1142
H14	-1.282	-1.479	-1.724	-536	1008	-472
H15	-2.693	-0.390	-1.340	583	-326	-727
H16	-1.897	-0.271	-2.915	-358	165	-2227
H17	-1.629	0.346	0.403	-191	220	861
H18	0.754	2.022	-0.369	3673	926	-2463
H19	0.164	1.902	1.317	1158	253	1588
H20	-1.263	4.753	-0.294	1238	-459	38
H21	-0.743	-1.096	2.069	-501	-85	132
H22	0.898	-2.922	2.657	-514	-502	1192
H23	2.855	-3.330	1.208	1425	-1883	1009
H24	3.108	-2.095	-0.824	1077	-262	-609
H25	1.518	-0.312	-1.493	188	-124	688

# COC(=O)COC(=O)/C=C\C(N)=O

Energy above the relaxed shape: 8674 meV

atom	x (Å)	y (Å)	z (Å)	Fx (meV/Å)	Fy (meV/Å)	Fz (meV/Å)
C1	-1.511	-1.185	-3.802	4044	1704	371
O2	-1.172	-1.938	-2.665	-488	1872	4288
C3	-1.380	-1.014	-1.367	-1077	5175	-6905
O4	-1.805	0.202	-1.542	2025	-6399	1423
C5	-0.877	-1.655	-0.193	1005	-10240	-5570
O6	-0.866	-1.037	0.861	-2039	5271	8319
C7	0.048	0.003	0.950	-13980	-809	12419
O8	0.861	-0.018	0.281	15640	1117	-12704
C9	-0.227	0.805	2.211	-10818	-12911	-11109
C10	0.554	1.489	2.647	14628	15515	11703
C11	1.945	2.120	2.519	3431	-1454	-5693
N12	2.691	1.897	1.358	-5715	-4268	-2655
O13	2.556	2.831	3.229	-843	2194	5006
H14	-0.788	-0.186	-3.791	-2475	-2419	-630
H15	-2.517	-1.114	-3.877	-3314	1827	510
H16	-1.419	-1.822	-4.650	1526	-584	-764
H17	0.281	-2.244	-0.346	-3392	1431	-470
H18	-1.720	-2.565	-0.088	2310	1702	-276
H19	-1.119	0.507	2.572	-2807	-344	1594
H20	0.361	2.038	3.603	-750	-742	-343
H21	3.637	2.073	1.132	599	480	613
H22	2.112	1.201	0.741	2491	1882	873

# C=C(CO/C=C/B(O)O)B(O)O

Energy above the relaxed shape: 853 meV

atom	x (Å)	y (Å)	z (Å)	Fx (meV/Å)	Fy (meV/Å)	Fz (meV/Å)
C1	0.671	1.930	2.748	-5	-44	-22
C2	0.020	1.223	1.816	156	236	-18
C3	-0.003	-0.278	1.911	-37	-16	-74
O4	0.823	-0.868	0.903	13	12	9
C5	0.216	-1.196	-0.258	-25	2	7
C6	0.898	-1.646	-1.319	3	-2	-21
B7	0.157	-2.027	-2.615	-28	-1	14
O8	-1.199	-1.859	-2.701	44	-3	15
O9	0.790	-2.538	-3.722	-15	9	-1
B10	-0.768	1.929	0.657	-1361	-2582	459
O11	-0.623	3.095	0.099	6034	5054	1499
O12	-1.833	1.269	0.128	-544	-1157	189
H13	1.186	1.449	3.571	-10	20	8
H14	0.698	3.013	2.734	4	30	1
H15	-1.022	-0.658	1.813	-5	10	1
H16	0.409	-0.610	2.862	14	13	12
H17	-0.862	-1.073	-0.278	6	8	0
H18	1.976	-1.726	-1.222	-1	-4	1
H19	-1.527	-2.144	-3.555	-8	-7	-17
H20	1.733	-2.638	-3.597	12	1	4
H21	0.346	3.526	0.540	-4314	-1570	-2135
H22	-2.246	1.756	-0.588	68	-10	71

# COC(=O)[C@](N)(O)Cc1ccc(N)cc1

Energy above the relaxed shape: 491 meV

atom	x (Å)	y (Å)	z (Å)	Fx (meV/Å)	Fy (meV/Å)	Fz (meV/Å)
C1	3.181	0.863	-0.092	-863	-26	1427
O2	2.362	-0.287	-0.425	77	1185	-357
C3	1.462	0.004	-1.374	131	-3431	494
O4	1.358	1.015	-1.974	-73	1929	-614
C5	0.585	-1.261	-1.698	-647	915	909
N6	1.388	-2.293	-2.244	1174	273	-1322
O7	-0.395	-0.809	-2.618	-826	-3668	958
C8	-0.078	-1.786	-0.369	255	304	-1341
C9	-0.779	-0.702	0.394	385	-411	281
C10	-0.175	-0.168	1.524	-201	959	1614
C11	-0.786	0.844	2.346	270	-2355	-2906
C12	-2.007	1.308	1.929	-1394	1078	-274
N13	-2.683	2.307	2.659	423	-1190	95
C14	-2.626	0.807	0.770	202	-999	-614
C15	-2.033	-0.228	0.019	-552	1105	282
H16	3.742	1.223	-0.928	225	47	-562
H17	3.838	0.499	0.702	-109	205	-242
H18	2.524	1.682	0.298	599	-699	-356
H19	1.653	-2.022	-3.208	-81	-202	850
H20	0.908	-3.168	-2.353	-460	-164	270
H21	-0.251	0.064	-2.818	701	3332	-601
H22	0.710	-2.264	0.202	22	92	170
H23	-0.767	-2.563	-0.704	-150	11	98
H24	0.783	-0.542	1.888	-187	-52	-379
H25	-0.300	1.164	3.206	657	646	1361
H26	-3.337	2.843	2.140	-264	402	-287
H27	-2.050	2.841	3.206	123	625	356
H28	-3.603	1.180	0.449	356	5	265
H29	-2.526	-0.600	-0.884	203	82	423

# O=C(O)C/C(O)=C/CCl

Energy above the relaxed shape: 236 meV

atom	x (Å)	y (Å)	z (Å)	Fx (meV/Å)	Fy (meV/Å)	Fz (meV/Å)
O1	1.397	1.975	1.152	245	931	-454
C2	0.606	1.259	1.710	1259	-2009	-1343
O3	0.044	1.554	2.839	-1091	14	1114
C4	0.374	-0.176	1.213	-898	-547	2820
C5	0.248	-0.312	-0.234	277	318	-888
O6	1.278	0.240	-0.942	21	438	214
C7	-0.766	-0.954	-0.818	823	46	-1634
C8	-0.857	-1.138	-2.316	519	628	719
Cl9	-2.350	-0.321	-2.913	160	-160	-87
H10	0.327	2.442	3.066	106	386	185
H11	-0.529	-0.584	1.731	593	368	-521
H12	1.210	-0.807	1.626	-435	774	-492
H13	1.623	0.995	-0.405	-256	-655	-441
H14	-1.523	-1.413	-0.250	-698	-339	777
H15	-0.923	-2.186	-2.587	-136	-7	-88
H16	0.011	-0.673	-2.807	-491	-187	118

# O=C(C[C@H]1CO1)O/N=C\Br

Energy above the relaxed shape: 11475 meV

atom	x (Å)	y (Å)	z (Å)	Fx (meV/Å)	Fy (meV/Å)	Fz (meV/Å)
O1	0.712	-1.265	0.668	6295	-20540	23000
C2	0.483	-0.569	-0.021	-12103	18813	-16882
C3	-0.938	0.392	-0.231	4045	602	5970
C4	-1.784	0.116	1.062	6373	-6129	-3075
C5	-1.675	0.901	2.305	5638	1389	482
O6	-2.533	1.055	1.295	-9683	7787	786
O7	1.044	-0.380	-1.104	5786	1713	-8824
N8	2.301	-1.168	-1.243	1754	49	-2680
C9	3.051	-1.039	-2.350	-43946	20235	2858
Br10	2.482	0.499	-3.675	1022	-2046	1227
H11	-1.485	0.300	-1.107	-617	-196	-1668
H12	-0.497	1.456	0.022	-1125	-1731	-1229
H13	-2.130	-0.871	1.220	-537	-1237	-265
H14	-1.899	0.576	3.304	-709	-256	-53
H15	-0.773	1.620	2.212	-1573	-927	662
H16	3.703	-1.328	-2.338	39379	-17526	-306

# C#CCSSCC#CC

Energy above the relaxed shape: 878 meV

atom	x (Å)	y (Å)	z (Å)	Fx (meV/Å)	Fy (meV/Å)	Fz (meV/Å)
C1	0.224	-3.245	2.122	-6	37	-63
C2	0.203	-2.592	1.109	-6	-34	46
C3	0.124	-1.809	-0.113	9	-30	8
S4	-1.644	-1.621	-0.563	1	9	1
S5	-1.522	-0.539	-2.270	0	-44	-25
C6	-1.599	1.187	-1.673	0	11	57
C7	-0.489	1.564	-0.815	6417	2082	5115
C8	0.517	1.886	-0.011	-10650	-3361	-8508
C9	1.532	2.194	0.806	3678	1112	2901
H10	0.254	-3.822	3.011	2	-8	21
H11	0.633	-2.312	-0.933	-3	6	-2
H12	0.547	-0.818	0.025	-1	22	-10
H13	-2.550	1.327	-1.162	4	-6	6
H14	-1.609	1.783	-2.586	5	20	-28
H15	2.369	2.603	0.243	209	73	128
H16	1.222	2.931	1.543	157	96	190
H17	1.879	1.309	1.338	183	12	165

# C=C(CO/C=C/c1ccco1)c1ccc(Cl)cc1

Energy above the relaxed shape: 6650 meV

atom	x (Å)	y (Å)	z (Å)	Fx (meV/Å)	Fy (meV/Å)	Fz (meV/Å)
C1	3.256	1.179	-0.483	-7869	1346	1459
C2	2.040	0.390	-0.543	9850	1077	389
C3	0.801	0.861	-0.217	-6170	3721	-1945
O4	0.113	0.193	0.768	1411	-1533	1626
C5	-1.103	0.590	1.173	3033	1778	-4015
C6	-1.775	1.548	0.534	886	-809	10
C7	-3.059	1.691	1.009	-6601	4497	-1597
C8	-4.134	2.667	0.469	5127	-1515	496
C9	-5.179	2.578	1.325	-4773	-2384	2476
C10	-4.899	1.453	2.255	979	4115	-4982
O11	-3.628	1.013	2.032	373	175	-40
C12	2.336	-0.979	-0.831	-2095	-4250	538
C13	1.158	-1.746	-1.288	12458	-8559	772
C14	1.293	-3.124	-1.689	5120	1415	3703
C15	2.713	-3.765	-1.211	-2861	2565	-1365
Cl16	2.689	-5.424	-1.618	735	-640	170
C17	3.829	-3.051	-0.628	-9157	1789	-2836
C18	3.486	-1.695	-0.380	1346	524	-910
H19	3.159	2.238	-0.197	145	-587	-85
H20	4.119	0.876	-0.847	3732	-1628	-1536
H21	0.737	1.989	-0.057	536	-1247	53
H22	0.139	0.733	-1.175	805	371	1002
H23	-1.392	-0.021	1.902	-1654	-1941	2958
H24	-1.399	2.092	-0.349	-511	-351	854
H25	-3.847	3.444	-0.255	-517	-685	291
H26	-6.367	3.016	1.206	3931	-1076	490
H27	-5.375	1.234	3.113	-1243	-1203	2593
H28	0.423	-1.283	-1.437	-10833	6427	-2175
H29	0.612	-3.888	-2.011	-510	353	-222
H30	4.583	-3.634	-0.449	4731	-2294	1527
H31	4.338	-1.163	0.030	-402	547	304